# Heats of reaction (calculated, gas phase, 298.15 K, machine-learned potential, ±0.03 eV)

{"reaction": "pyrrolidine, C1CCNC1 + chlorine, ClCl = ClC1CCCN1 + hydrogen chloride, Cl", "heat_of_reaction_ev": -1.627, "gibbs_energy_of_reaction_ev": -1.613}
{"reaction": "C#Cc1c[nH]c(S(C)(=O)=O)n1 + chlorine, ClCl = C#Cc1nc(S(C)(=O)=O)[nH]c1Cl + hydrogen chloride, Cl", "heat_of_reaction_ev": -1.142, "gibbs_energy_of_reaction_ev": -1.116}
{"reaction": "CS(=O)COB(O)O + chlorine, ClCl = CS(=O)C(Cl)OB(O)O + hydrogen chloride, Cl", "heat_of_reaction_ev": -1.240, "gibbs_energy_of_reaction_ev": -1.219}
{"reaction": "CC(=O)CCC(O)(O)N(C)C + hydroxylamine, NO = CC(CCC(O)(O)N(C)C)=NO + water, O", "heat_of_reaction_ev": -0.375, "gibbs_energy_of_reaction_ev": -0.307}
{"reaction": "C=Cc1cccc(OCCO)c1 + methane, C = ethylene, C=C + Cc1cccc(OCCO)c1", "heat_of_reaction_ev": 0.303, "gibbs_energy_of_reaction_ev": 0.241}
{"reaction": "CCc1cccc(O[N+](=O)[O-])c1 + chlorine, ClCl = CC(Cl)c1cccc(O[N+](=O)[O-])c1 + hydrogen chloride, Cl", "heat_of_reaction_ev": -1.279, "gibbs_energy_of_reaction_ev": -1.239}
{"reaction": "C=CC(OC=N)C1CC1 + methane, C = C=CCOC=N + methylcyclopropane, CC1CC1", "heat_of_reaction_ev": 0.258, "gibbs_energy_of_reaction_ev": 0.159}